Calculated positions (Å), relaxed molecules. Atoms in no particular order

15
C5H8BrN
H -0.043 0.129 -1.251
C 0.886 0.120 1.386
H -1.208 -0.545 1.500
C -2.091 -0.547 -0.948
C 1.939 0.561 0.383
H 0.731 0.901 2.136
N -2.619 -0.578 -2.115
Br -1.476 -0.053 -3.539
C -0.759 -0.180 -0.504
C -0.443 -0.227 0.797
H -2.794 -0.857 -0.175
H 2.140 -0.222 -0.346
H 1.620 1.451 -0.158
H 2.873 0.795 0.891
H 1.243 -0.748 1.947

SMILES: CC/C=C/C=N\Br

27
C13H12ClN
C 2.777 1.086 -0.366
H 2.383 2.092 -0.392
H -3.907 0.108 -0.789
C -1.881 0.285 -0.101
C -2.794 -1.702 -1.106
H -2.003 1.313 0.209
H -1.436 -3.349 -1.327
H 0.469 -2.142 -0.330
C -0.491 -1.651 -0.415
Cl 1.272 3.738 1.979
H -0.716 1.442 1.999
N -4.788 -2.967 -2.175
H 1.240 1.925 3.460
C 0.295 1.243 1.667
H 1.358 0.408 -1.929
C 0.506 0.361 0.675
H 2.801 -0.685 -1.714
C 1.875 0.012 0.186
C -3.898 -2.400 -1.698
C 1.364 1.984 2.383
H 2.371 -0.786 0.726
C -0.639 -0.340 0.050
C -1.556 -2.333 -0.980
C -2.953 -0.385 -0.670
H 2.358 1.654 2.107
C 2.162 0.075 -1.289
H 3.833 1.013 -0.160

SMILES: N#Cc1ccc(/C(=C/CCl)C2CC2)cc1